## Computed conformers (gas phase, atoms numbered as in the SMILES, hydrogens last, machine-learned potential, ±0.4 kJ/mol)

### O=C1NC(=O)[C@@H](C2CCC2)[C@@H]1Br

| conformer | shape | relative energy (kJ/mol) |
| --- | --- | --- |
| 1 | C4-C6-C7-C8 173° | 0.0 |
| 2 | C4-C6-C7-C8 -70° | 0.1 |
| 3 | C4-C6-C7-C8 -74° | 0.7 |
| 4 | C4-C6-C7-C8 172° | 5.1 |

### O=C1NC(=O)[C@@H](C2CCC2)[C@H]1Br

| conformer | shape | relative energy (kJ/mol) |
| --- | --- | --- |
| 1 | C4-C6-C7-C8 -71° | 0.0 |
| 2 | C4-C6-C7-C8 47° | 3.3 |
| 3 | C4-C6-C7-C8 -68° | 3.6 |
| 4 | C4-C6-C7-C8 -51° | 8.8 |
| 5 | C4-C6-C7-C8 54° | 14.0 |

### O=C1NC(=O)[C@@H](C2CCC2)[C@@H]1CO

| conformer | shape | relative energy (kJ/mol) |
| --- | --- | --- |
| 1 | C4-C6-C7-C8 62°; C6-C11-C12-O13 176°; C11-C12-O13-H26 52°; hydrogen bond O13-H···O1 2.11 Å | 0.0 |
| 2 | C4-C6-C7-C8 -68°; C6-C11-C12-O13 176°; C11-C12-O13-H26 52°; hydrogen bond O13-H···O1 2.10 Å | 0.3 |
| 3 | C4-C6-C7-C8 -70°; C6-C11-C12-O13 -53°; C11-C12-O13-H26 -161° | 5.4 |
| 4 | C4-C6-C7-C8 65°; C6-C11-C12-O13 -54°; C11-C12-O13-H26 -164° | 5.8 |
| 5 | C4-C6-C7-C8 48°; C6-C11-C12-O13 -54°; C11-C12-O13-H26 -162° | 6.3 |